Calculated enthalpies of isomers of C8H18N2 (isolated molecules, 298.15 K, machine-learned potential, ±0.8 kJ/mol):

| isomer | relative enthalpy (kJ/mol) |
| --- | --- |
| CC(C)(C)C/C=N/CCN | 0 |
| CC(C)(C)C/C=N\CCN | 12 |